Geometry (calculated, isolated molecules, Å, at the energy minimum):

18
C4H11NOS
C -0.045 2.185 0.800
S -0.905 2.023 2.400
H 0.170 1.620 3.084
H -0.748 2.725 0.160
H -1.515 0.137 0.433
H -0.700 -1.913 1.117
H 0.845 2.790 0.941
H 1.017 -1.581 0.820
H 0.322 -0.385 -2.612
H -1.128 0.791 -1.186
H 0.209 -2.925 -0.010
O 0.357 0.980 0.229
N -0.328 -1.055 -0.747
C 0.669 -1.027 -1.804
C 0.079 -1.908 0.357
H 0.798 -2.034 -2.196
H 1.641 -0.658 -1.458
C -0.739 0.234 -0.328

Structure: CN(C)COCS

20
C5H10N2O3
N 0.952 2.058 -1.117
H 1.834 0.943 0.380
O -1.475 -1.321 0.094
H 0.305 2.823 -1.259
H 0.462 -3.449 -1.707
H -0.516 2.680 1.248
H 0.553 1.225 -1.528
N -0.925 0.722 0.787
H -1.628 0.973 0.116
C -0.987 -2.590 -0.269
C 0.056 -2.485 -1.355
C 1.240 1.851 0.293
C 0.025 1.735 1.214
C -0.559 -0.576 0.781
H -1.835 -3.163 -0.643
O 0.430 -1.438 -1.819
O 0.414 -1.046 1.321
H 0.351 1.498 2.226
H -0.552 -3.116 0.583
H 1.856 2.676 0.655

Structure: NCCNC(=O)OCC=O